Calculated isomers (gas phase, 298.15 K, ±0.015 eV)

C11H12N2O3:

isomer: enthalpy above the lowest of these (eV)
CC(=O)NCC(=O)/C=C(/O)c1ccncc1: 0.538
CC(=O)NCC(=O)/C=C(\O)c1ccncc1: 0.000

C6H10FNO:

C=C(C)CC(=O)NCF: 0.000
CC(=O)NC/C=C/CF: 0.174
C=CCC(=O)NCCF: 0.166
C=CC/N=C(\CF)OC: 1.479
C=CC/C(=N\CF)OC: 1.196